**Electron affinities of radicals (computed, isolated molecules, 298.15 K, from a machine-learned potential, ±2 kJ/mol)**

radical,anion,electron affinity (kJ/mol)
COC(=O)[C](C)CC=O,COC(=O)[C-](C)CC=O,180
COC(=O)C(C)[CH]C=O,COC(=O)C(C)[CH-]C=O,200
[O]CC1C=CC=CC=C1,[O-]CC1C=CC=CC=C1,209
COCc1ccnc([O])c1,COCc1ccnc([O-])c1,271
[C]#Cc1cc2nc([N+](=O)[O-])nnc2cc1CCc1ccc(O)nn1,[C-]#Cc1cc2nc([N+](=O)[O-])nnc2cc1CCc1ccc(O)nn1,445
C#Cc1cc2nc([N+](=O)[O-])nnc2cc1CCc1ccc([O])nn1,C#Cc1cc2nc([N+](=O)[O-])nnc2cc1CCc1ccc([O-])nn1,326